# Conformers of CC(C)CNC(=O)c1cccc(O)c1 (calculated, isolated molecules, atoms numbered as in the SMILES, hydrogens last, ±0.1 kcal/mol)

| conformer | shape | ΔE (kcal/mol) |
| --- | --- | --- |
| 1 | C1-C2-C4-N5 175°; C2-C4-N5-C6 -78°; C4-N5-C6-O7 -4°; N5-C6-C8-C9 23°; C11-C12-O13-H28 179° | 0.00 |
| 2 | C1-C2-C4-N5 -175°; C2-C4-N5-C6 85°; C4-N5-C6-O7 1°; N5-C6-C8-C9 25°; C11-C12-O13-H28 180° | 0.07 |
| 3 | C1-C2-C4-N5 176°; C2-C4-N5-C6 103°; C4-N5-C6-O7 0°; N5-C6-C8-C9 21°; C11-C12-O13-H28 180° | 0.25 |
| 4 | C1-C2-C4-N5 -62°; C2-C4-N5-C6 104°; C4-N5-C6-O7 0°; N5-C6-C8-C9 26°; C11-C12-O13-H28 179° | 0.36 |
| 5 | C1-C2-C4-N5 63°; C2-C4-N5-C6 100°; C4-N5-C6-O7 1°; N5-C6-C8-C9 -22°; C11-C12-O13-H28 -179° | 0.38 |